Enthalpies of homolysis, computed (gas phase, 298.15 K, ±0.03 eV)

**O=P(O)(O)Oc1cccc(C(F)F)c1**

bond,radicals formed,enthalpy of homolysis (eV)
O-P,O=[P](O)Oc1cccc(C(F)F)c1 + hydroxyl radical ([OH]),5.351
O-P,O=[P](O)O + [O]c1cccc(C(F)F)c1,3.998
C-O,[O]P(=O)(O)O + FC(F)c1c[c]ccc1,4.616
C-C,O=P(O)(O)Oc1c[c]ccc1 + F[CH]F,4.579
C-F,O=P(O)(O)Oc1cccc([CH]F)c1 + fluorine atom ([F]),4.652
O-H,[O]P(=O)(O)Oc1cccc(C(F)F)c1 + hydrogen atom ([H]),5.009
C-H,O=P(O)(O)Oc1[c]ccc(C(F)F)c1 + hydrogen atom ([H]),4.999
C-H,O=P(O)(O)Oc1c[c]cc(C(F)F)c1 + hydrogen atom ([H]),4.914
C-H,O=P(O)(O)Oc1cc[c]c(C(F)F)c1 + hydrogen atom ([H]),4.943
C-H,O=P(O)(O)Oc1cccc([C](F)F)c1 + hydrogen atom ([H]),4.062
C-H,O=P(O)(O)Oc1[c]c(C(F)F)ccc1 + hydrogen atom ([H]),5.000

**COC(=O)c1cccc(CCC#N)c1**

bond,radicals formed,enthalpy of homolysis (eV)
C-O,methyl radical ([CH3]) + N#CCCc1cccc(C([O])=O)c1,3.812
C-O,methoxy radical (C[O]) + N#CCCc1cccc([C]=O)c1,4.372
C-C,CO[C]=O + N#CCCc1c[c]ccc1,4.685
C-C,COC(=O)c1c[c]ccc1 + [CH2]CC#N,4.524
C-C,[CH2]c1cccc(C(=O)OC)c1 + [CH2]C#N,3.101
C-C,[CH2]Cc1cccc(C(=O)OC)c1 + [C]#N,5.262
C-H,[CH2]OC(=O)c1cccc(CCC#N)c1 + hydrogen atom ([H]),4.303
C-H,COC(=O)c1[c]ccc(CCC#N)c1 + hydrogen atom ([H]),4.945
C-H,COC(=O)c1c[c]cc(CCC#N)c1 + hydrogen atom ([H]),4.908
C-H,COC(=O)c1cc[c]c(CCC#N)c1 + hydrogen atom ([H]),4.906
C-H,COC(=O)c1cccc([CH]CC#N)c1 + hydrogen atom ([H]),3.916
C-H,COC(=O)c1cccc(C[CH]C#N)c1 + hydrogen atom ([H]),4.066
C-H,COC(=O)c1[c]c(CCC#N)ccc1 + hydrogen atom ([H]),4.930

**O=C(C[SiH3])SCCCO**

bond,radicals formed,enthalpy of homolysis (eV)
C-C,O=[C]SCCCO + [CH2][SiH3],3.607
C-Si,[CH2]C(=O)SCCCO + [SiH3],3.545
C-S,O=[C]C[SiH3] + OCCC[S],3.354
C-S,O=C([S])C[SiH3] + [CH2]CCO,3.483
C-C,[CH2]SC(=O)C[SiH3] + [CH2]CO,3.751
C-C,[CH2]CSC(=O)C[SiH3] + [CH2]O,3.812
C-O,[CH2]CCSC(=O)C[SiH3] + hydroxyl radical ([OH]),4.171
C-H,O=C([CH][SiH3])SCCCO + hydrogen atom ([H]),4.064
Si-H,O=C(C[SiH2])SCCCO + hydrogen atom ([H]),3.955
C-H,O=C(C[SiH3])S[CH]CCO + hydrogen atom ([H]),4.221
C-H,O=C(C[SiH3])SC[CH]CO + hydrogen atom ([H]),4.247
C-H,O=C(C[SiH3])SCC[CH]O + hydrogen atom ([H]),4.188
O-H,[O]CCCSC(=O)C[SiH3] + hydrogen atom ([H]),4.612